## Computed bonds broken and formed (isolated molecules, 298.15 K, bond dissociation enthalpies in kJ/mol, machine-learned potential, ±2 kJ/mol)

C#CCC(OC)N1CCCC1Cl + hydrogen fluoride, F -> FN1CCCC1Cl + C#CCCOC; broken N-C in C#CCC(OC)N1CCCC1Cl 355, F-H in hydrogen fluoride, F 570; formed N-F in FN1CCCC1Cl 285, C-H in C#CCCOC 402; ΔH 925 - 687 = 238 kJ/mol